**Acidities, calculated (gas phase, 298.15 K, ±2 kJ/mol)**

**C=Cc1cccc(N)n1**

ion formed	atom	deprotonation enthalpy (kJ/mol)
C=Cc1cccc([NH-])n1	N	1508

**C=Cc1cccc(OC(C)=O)n1**

ion formed	atom	deprotonation enthalpy (kJ/mol)
C=Cc1cccc(OC([CH2-])=O)n1	C	1500

**C=Cc1cccc(S(C)(=O)=O)n1**

ion formed	atom	deprotonation enthalpy (kJ/mol)
C=Cc1cccc(S([CH2-])(=O)=O)n1	C	1518

**CC(=O)Nc1cccc(-c2ccccc2)n1**

ion formed	atom	deprotonation enthalpy (kJ/mol)
CC(=O)[N-]c1cccc(-c2ccccc2)n1	N	1458
[CH2-]C(=O)Nc1cccc(-c2ccccc2)n1	C	1520

**CC(=O)Nc1cccc(C(=O)O)n1**

ion formed	atom	deprotonation enthalpy (kJ/mol)
CC(=O)[N-]c1cccc(C(=O)O)n1	N	1408
CC(=O)Nc1cccc(C(=O)[O-])n1	O	1423
[CH2-]C(=O)Nc1cccc(C(=O)O)n1	C	1481